Calculated effects of one substituent (isolated molecules, 298.15 K, ±0.02 eV)

Bond dissociation enthalpy

substituent	molecule	product	bond dissociation enthalpy (eV)
dimethylamino	CC(=O)COC(=O)c1cccc(N(C)C)c1	[CH2]C(C)=O + CN(C)c1cccc(C([O])=O)c1	3.536
isopropyl	CC(=O)COC(=O)c1cccc(C(C)C)c1	[CH2]C(C)=O + CC(C)c1cccc(C([O])=O)c1	3.539
hydroxymethyl	CC(=O)COC(=O)c1cccc(CO)c1	[CH2]C(C)=O + [O]C(=O)c1cccc(CO)c1	3.557
mercapto	CC(=O)COC(=O)c1cccc(S)c1	[CH2]C(C)=O + [O]C(=O)c1cccc(S)c1	3.562
trifluoromethyl	CC(=O)COC(=O)c1cccc(C(F)(F)F)c1	[CH2]C(C)=O + [O]C(=O)c1cccc(C(F)(F)F)c1	3.597

Deprotonation enthalpy

substituent	molecule	product	deprotonation enthalpy (eV)
formyl	CN(C)C(C)(C)CC=O	CN(C)C(C)(C)[CH-]C=O	15.563
acetyl	CC(=O)CC(C)(C)N(C)C	CC(=O)[CH-]C(C)(C)N(C)C	15.728
methylsulfonyl	CN(C)C(C)(C)CS(C)(=O)=O	CN(C)C(C)(C)[CH-]S(C)(=O)=O	15.832
cyano	CN(C)C(C)(C)CC#N	CN(C)C(C)(C)[CH-]C#N	15.950
carbamoyl	CN(C)C(C)(C)CC(N)=O	CN(C)C(C)(C)[CH-]C(N)=O	16.207

Oxime formation with NO

substituent	molecule	product	reaction enthalpy (eV)
nitro	O=C(CS)C[N+](=O)[O-]	O=[N+]([O-])CC(CS)=NO + O	-0.576
bromo	O=C(CS)CBr	ON=C(CS)CBr + O	-0.561
methoxycarbonyl	COC(=O)CC(=O)CS	COC(=O)CC(CS)=NO + O	-0.522
acetamido	CC(=O)NCC(=O)CS	CC(=O)NCC(CS)=NO + O	-0.481
isopropyl	CC(C)CC(=O)CS	CC(C)CC(CS)=NO + O	-0.472